# Conformers of OCC[C@H]1C[C@H](/N=C\c2cnccn2)Cc2cccnc21, computed (gas phase, atoms numbered as in the SMILES, hydrogens last, machine-learned potential, ±0.004 eV)

| conformer | shape | energy above the lowest (eV) |
| --- | --- | --- |
| 1 | H22-O1-C2-C3 -37°; O1-C2-C3-C4 79°; C2-C3-C4-C5 147°; C5-C6-N7-C8 109°; N7-C8-C9-C10 -41°; hydrogen bond O1-H···N20 1.83 Å | 0.000 |
| 2 | H22-O1-C2-C3 76°; O1-C2-C3-C4 -45°; C2-C3-C4-C5 178°; C5-C6-N7-C8 149°; N7-C8-C9-C10 -162°; hydrogen bond O1-H···N20 2.05 Å | 0.008 |
| 3 | H22-O1-C2-C3 -174°; O1-C2-C3-C4 -172°; C2-C3-C4-C5 170°; C5-C6-N7-C8 92°; N7-C8-C9-C10 163° | 0.030 |
| 4 | H22-O1-C2-C3 -175°; O1-C2-C3-C4 -172°; C2-C3-C4-C5 169°; C5-C6-N7-C8 89°; N7-C8-C9-C10 168° | 0.031 |
| 5 | H22-O1-C2-C3 -64°; O1-C2-C3-C4 -64°; C2-C3-C4-C5 152°; C5-C6-N7-C8 145°; N7-C8-C9-C10 -157° | 0.104 |